Calculated proton affinities (gas phase, 298.15 K, ±0.5 kcal/mol):

**CC(=O)NCC(=O)CF**

ion formed	atom	proton affinity (kcal/mol)
CC(=[OH+])NCC(=O)CF	O	212.8

**CC(=O)NCC(=O)CS**

ion formed	atom	proton affinity (kcal/mol)
CC(=[OH+])NCC(=O)CS	O	214.5

**CC(=O)NCC(=O)C[N+](=O)[O-]**

ion formed	atom	proton affinity (kcal/mol)
CC(=[OH+])NCC(=O)C[N+](=O)[O-]	O	209.1

**CC(=O)NCC(=O)Cc1ccccc1**

ion formed	atom	proton affinity (kcal/mol)
CC(=[OH+])NCC(=O)Cc1ccccc1	O	218.4